Distorted molecules, computed positions (Å) and forces (kcal/mol/Å, ±0.2). Atoms in the order of the SMILES, hydrogens last

N#C[C@](N)(S)CCCl

Energy above the relaxed shape: 40.3 kcal/mol

atom  x (Å)   y (Å)   z (Å)   Fx (kcal/mol/Å)  Fy (kcal/mol/Å)  Fz (kcal/mol/Å)
N1    -1.638  0.401   -2.268  -0.7             -0.2             -0.3
C2    -0.750  0.187   -1.559  5.9              2.9              -2.2
C3    0.397   -0.029  -0.645  -57.4            -10.1            43.6
N4    1.464   0.835   -0.712  127.9            -63.7            -160.9
S5    0.827   -1.796  -0.837  5.0              7.4              -2.1
C6    -0.017  0.324   0.788   -30.9            -17.3            18.4
C7    -1.248  -0.411  1.274   -0.8             1.3              3.2
Cl8   -1.642  0.112   2.933   -0.9             -0.1             1.5
H9    1.862   0.555   -1.934  -13.6            21.1             99.1
H10   1.328   1.757   -0.952  -32.7            61.1             1.6
H11   1.896   -1.699  -0.036  0.0              -0.4             0.3
H12   -0.201  1.400   0.831   -0.5             -1.1             -0.9
H13   0.834   0.109   1.432   -1.2             -0.9             -1.4
H14   -1.086  -1.483  1.306   0.1              -0.1             0.0
H15   -2.118  -0.195  0.659   -0.3             0.1              0.1

CN(C)NC(=S)NC(F)(F)F

Energy above the relaxed shape: 8.3 kcal/mol

atom  x (Å)   y (Å)   z (Å)   Fx (kcal/mol/Å)  Fy (kcal/mol/Å)  Fz (kcal/mol/Å)
C1    1.207   -0.350  1.681   -0.6             0.4              1.2
N2    1.016   -0.294  0.235   -0.3             -1.3             -1.6
C3    2.265   -0.517  -0.485  0.0              0.7              -0.1
N4    0.489   0.954   -0.131  -14.7            9.9              0.3
C5    -0.844  1.103   -0.375  -22.6            52.3             -4.7
S6    -1.605  2.744   -0.482  37.3             -77.2            5.4
N7    -1.472  -0.095  -0.543  2.1              14.1             1.3
C8    -2.827  -0.277  -0.871  -6.5             2.1              -1.7
F9    -3.658  0.207   0.043   1.9              -0.6             -0.5
F10   -3.160  0.260   -2.039  1.5              -0.7             1.5
F11   -3.031  -1.596  -0.953  0.7              -0.4             0.2
H12   1.576   -1.338  1.950   0.0              0.1              -0.4
H13   1.928   0.402   2.024   -0.1             0.1              0.0
H14   0.253   -0.180  2.174   0.3              -0.1             0.0
H15   2.646   -1.501  -0.221  -0.3             0.0              -0.1
H16   2.072   -0.477  -1.552  0.1              -0.1             0.0
H17   3.021   0.234   -0.227  0.0              -0.1             -0.1
H18   0.953   1.795   0.192   0.2              0.7              -0.9
H19   -0.903  -0.922  -0.430  1.0              -0.1             0.3